**Computed conformers (gas phase, atoms numbered as in the SMILES, hydrogens last, ±0.1 kcal/mol)**

CCNC(=O)[C@@H](C)CC

conformer: shape | energy above the lowest (kcal/mol)
1: C1-C2-N3-C4 -81°; C2-N3-C4-O5 -3°; N3-C4-C6-C7 116°; C4-C6-C8-C9 62° | 0.00
2: C1-C2-N3-C4 80°; C2-N3-C4-O5 4°; N3-C4-C6-C7 115°; C4-C6-C8-C9 62° | 0.08
3: C1-C2-N3-C4 172°; C2-N3-C4-O5 -2°; N3-C4-C6-C7 115°; C4-C6-C8-C9 62° | 0.63
4: C1-C2-N3-C4 82°; C2-N3-C4-O5 3°; N3-C4-C6-C7 126°; C4-C6-C8-C9 175° | 1.16

CCNC(=O)[C@@H](CC=O)NC(C)=O

1: C1-C2-N3-C4 80°; C2-N3-C4-O5 4°; N3-C4-C6-C7 73°; C4-C6-C7-C8 -82°; C6-C7-C8-O9 7°; hydrogen bond N3-H···O9 2.01 Å | 0.00
2: C1-C2-N3-C4 82°; C2-N3-C4-O5 2°; N3-C4-C6-C7 -153°; C4-C6-C7-C8 66°; C6-C7-C8-O9 11°; hydrogen bond N10-H···O9 2.23 Å | 1.90
3: C1-C2-N3-C4 156°; C2-N3-C4-O5 -2°; N3-C4-C6-C7 161°; C4-C6-C7-C8 -67°; C6-C7-C8-O9 -12°; hydrogen bond N3-H···O13 2.09 Å | 2.74
4: C1-C2-N3-C4 131°; C2-N3-C4-O5 -8°; N3-C4-C6-C7 -156°; C4-C6-C7-C8 -167°; C6-C7-C8-O9 0° | 4.08

CCNC(=O)[C@@H](CCN)N(C)C

1: C1-C2-N3-C4 -83°; C2-N3-C4-O5 -5°; N3-C4-C6-C7 -165°; C4-C6-C7-C8 -82°; C6-C7-C8-N9 178° | 0.00
2: C1-C2-N3-C4 78°; C2-N3-C4-O5 8°; N3-C4-C6-C7 93°; C4-C6-C7-C8 -58°; C6-C7-C8-N9 -50°; hydrogen bond N3-H···N9 2.30 Å | 0.33
3: C1-C2-N3-C4 -163°; C2-N3-C4-O5 5°; N3-C4-C6-C7 -83°; C4-C6-C7-C8 -50°; C6-C7-C8-N9 -176° | 0.70
4: C1-C2-N3-C4 151°; C2-N3-C4-O5 0°; N3-C4-C6-C7 -148°; C4-C6-C7-C8 -168°; C6-C7-C8-N9 56°; hydrogen bond N3-H···N10 2.12 Å | 1.15
5: C1-C2-N3-C4 -85°; C2-N3-C4-O5 -2°; N3-C4-C6-C7 -150°; C4-C6-C7-C8 -167°; C6-C7-C8-N9 172°; hydrogen bond N3-H···N10 2.12 Å | 1.46